## Computed geometry (gas phase, Å, at the energy minimum)

### CCN(C)C(=O)CCC(C)=O, C8H15NO2

26
CCN(C)C(=O)CCC(C)=O
C -2.169 2.580 -1.605
H 0.429 2.186 -1.741
C -0.019 1.209 -1.907
O 0.371 1.600 0.720
C 1.229 -1.890 0.839
H 0.056 -0.639 3.081
H -0.797 -2.245 0.168
H -3.240 2.466 -1.474
H 1.944 -2.327 1.538
C -1.483 1.248 -1.515
H -0.511 -2.682 1.852
H -1.763 3.215 -0.816
H -1.949 3.062 -2.558
H 1.754 0.058 -1.458
C -0.072 -2.681 0.855
H 0.109 -3.715 0.565
H 0.240 -0.829 -1.311
H 0.025 1.000 -2.979
H 1.692 -1.932 -0.144
O -2.058 0.245 -1.148
N 1.051 -0.500 1.226
C 0.687 0.474 0.352
C 0.968 -0.224 2.647
C 0.715 0.133 -1.131
H 1.828 -0.664 3.150
H 0.964 0.850 2.792

Rotational constants (GHz): 1.819, 0.676, 0.609

### C#CC/C(=C/C=C)C(=O)C=O, C9H8O2

19
C#CC/C(=C/C=C)C(=O)C=O
C -2.239 -0.692 0.984
C 2.578 -0.611 -2.484
H 2.551 -1.689 -2.570
C -3.377 -0.298 0.944
O 0.050 2.131 -0.457
C -0.135 1.270 0.381
C 0.872 -0.691 -0.756
C 0.021 -0.187 0.160
O -0.176 1.204 2.789
C 1.785 0.035 -1.617
H -4.387 0.028 0.913
H 0.908 -1.773 -0.851
H -0.971 2.769 1.772
H -0.740 -2.121 0.640
H -0.484 -1.088 2.044
C -0.834 -1.101 1.011
H 1.808 1.112 -1.553
H 3.262 -0.076 -3.125
C -0.493 1.777 1.777

Rotational constants (GHz): 1.661, 0.742, 0.620

### CN(/C=C\S)C[Si](C)(C)C, C7H17NSSi

27
CN(/C=C\S)C[Si](C)(C)C
H -1.667 0.970 1.252
H 3.352 0.411 -0.967
C -1.894 1.388 -1.692
H 0.677 1.210 -1.523
H 3.222 1.458 0.446
H 0.053 -0.648 2.449
C 1.103 -1.876 -0.327
C -1.845 0.294 0.417
S -3.087 -1.892 -0.675
H 1.790 -0.728 2.740
C 3.093 0.433 0.092
H 0.086 -2.226 -0.143
H -1.374 1.448 -2.647
Si 1.346 -0.168 0.379
H 1.268 -1.883 -1.405
H -3.272 -0.828 1.477
H -2.883 0.964 -1.856
H 0.992 0.837 2.624
H 0.189 2.014 -0.040
C 1.007 -0.176 2.218
N -1.137 0.525 -0.789
H 3.812 -0.191 0.624
C 0.213 1.033 -0.548
H -2.007 2.404 -1.292
H 1.793 -2.591 0.124
C -2.723 -0.705 0.555
H -2.107 -1.477 -1.494

Rotational constants (GHz): 1.444, 0.559, 0.503

### C#C[C@](O)(CC)OC, C6H10O2

18
C#C[C@](O)(CC)OC
H -0.775 2.384 -0.447
O 1.247 0.548 1.443
C -0.614 -1.983 -0.667
H -0.375 2.480 1.283
C -1.024 2.009 0.546
H 1.856 1.260 -2.825
H -1.628 -1.599 -0.577
H 1.284 -1.820 0.361
C 0.273 -1.420 0.431
H -0.127 -1.687 1.412
H -0.648 -3.069 -0.605
C 0.985 0.581 -0.846
H -0.232 -1.711 -1.650
C 1.442 0.937 -1.902
H -2.062 2.235 0.771
C 0.390 0.100 0.417
O -0.912 0.594 0.595
H 0.920 0.161 2.261

Rotational constants (GHz): 2.236, 1.867, 1.552

### O=Cc1cc(S)no1, C4H3NO2S

11
O=Cc1cc(S)no1
C -0.409 -1.953 -1.134
H -0.102 -0.861 1.662
S 0.486 2.248 1.989
N 0.261 1.536 -0.586
C -0.023 -0.253 0.780
C 0.232 1.139 0.667
C -0.141 -0.648 -0.512
O 0.024 0.395 -1.345
O -0.579 -2.955 -0.481
H -0.444 -1.951 -2.233
H 0.695 3.303 1.193

Rotational constants (GHz): 5.330, 0.947, 0.804

### CP(C)OCc1nncn1/C=C(/F)c1cncnn1, C10H12FN6OP

31
CP(C)OCc1nncn1/C=C(/F)c1cncnn1
C -0.098 -0.965 2.768
H 3.458 1.664 -1.737
C -1.378 0.572 3.774
H 3.632 -1.374 -0.966
H -0.235 1.472 0.240
C -3.180 -0.458 -1.771
N -0.315 -0.238 3.849
O 0.807 0.753 -1.402
N -1.922 -0.413 -1.237
P 1.996 0.279 -0.355
C 3.271 1.549 -0.670
C -0.285 1.484 -0.853
C -1.574 0.911 -1.319
H 2.000 -1.918 -1.368
H 0.750 -1.634 2.762
C -1.161 -1.509 -0.793
N -2.213 0.705 2.748
H 2.817 -0.728 -2.409
H 4.195 1.259 -0.167
N -2.542 1.601 -1.855
H 2.948 2.503 -0.255
H -0.254 2.519 -1.190
N -3.576 0.727 -2.135
C 2.673 -1.062 -1.381
N -1.995 -0.033 1.665
H -3.747 -1.368 -1.854
C -0.950 -0.857 1.660
F 0.085 -2.714 0.689
H -1.594 1.189 4.634
C -0.722 -1.663 0.458
H -0.891 -2.252 -1.530

Rotational constants (GHz): 0.371, 0.354, 0.249